Enthalpies of homolysis (computed, isolated molecules, 298.15 K, machine-learned potential, ±0.02 eV)

CP(C)CN(C=O)CC#N:

{"bond": "C-P", "radicals_formed": "C[P]C + [CH2]N(C=O)CC#N", "enthalpy_of_homolysis_ev": 2.907}
{"bond": "C-P", "radicals_formed": "[CH3] + C[P]CN(C=O)CC#N", "enthalpy_of_homolysis_ev": 3.264}
{"bond": "C-N", "radicals_formed": "CP(C)C[N]C=O + [CH2]C#N", "enthalpy_of_homolysis_ev": 3.374}
{"bond": "C-H", "radicals_formed": "CP(C)CN([CH]C#N)C=O + [H]", "enthalpy_of_homolysis_ev": 3.688}
{"bond": "C-N", "radicals_formed": "[CH2]P(C)C + N#CC[N]C=O", "enthalpy_of_homolysis_ev": 3.890}
{"bond": "C-H", "radicals_formed": "CP(C)[CH]N(C=O)CC#N + [H]", "enthalpy_of_homolysis_ev": 3.922}
{"bond": "C-N", "radicals_formed": "CP(C)C[N]CC#N + [CH]=O", "enthalpy_of_homolysis_ev": 3.958}
{"bond": "C-H", "radicals_formed": "CP(C)CN([C]=O)CC#N + [H]", "enthalpy_of_homolysis_ev": 4.110}
{"bond": "C-H", "radicals_formed": "[CH2]P(C)CN(C=O)CC#N + [H]", "enthalpy_of_homolysis_ev": 4.251}
{"bond": "C-C", "radicals_formed": "[CH2]N(C=O)CP(C)C + [C]#N", "enthalpy_of_homolysis_ev": 4.761}

CP(C)CN(C=O)CC=O:

{"bond": "C-P", "radicals_formed": "C[P]C + [CH2]N(C=O)CC=O", "enthalpy_of_homolysis_ev": 2.891}
{"bond": "C-P", "radicals_formed": "[CH3] + C[P]CN(C=O)CC=O", "enthalpy_of_homolysis_ev": 3.264}
{"bond": "C-C", "radicals_formed": "[CH2]N(C=O)CP(C)C + [CH]=O", "enthalpy_of_homolysis_ev": 3.271}
{"bond": "C-N", "radicals_formed": "CP(C)C[N]C=O + [CH2]C=O", "enthalpy_of_homolysis_ev": 3.482}
{"bond": "C-H", "radicals_formed": "CP(C)CN([CH]C=O)C=O + [H]", "enthalpy_of_homolysis_ev": 3.572}
{"bond": "C-N", "radicals_formed": "[CH2]P(C)C + O=CC[N]C=O", "enthalpy_of_homolysis_ev": 3.834}
{"bond": "C-H", "radicals_formed": "CP(C)CN(C=O)C[C]=O + [H]", "enthalpy_of_homolysis_ev": 3.885}
{"bond": "C-H", "radicals_formed": "CP(C)[CH]N(C=O)CC=O + [H]", "enthalpy_of_homolysis_ev": 3.981}
{"bond": "C-N", "radicals_formed": "CP(C)C[N]CC=O + [CH]=O", "enthalpy_of_homolysis_ev": 4.069}
{"bond": "C-H", "radicals_formed": "CP(C)CN([C]=O)CC=O + [H]", "enthalpy_of_homolysis_ev": 4.126}
{"bond": "C-H", "radicals_formed": "[CH2]P(C)CN(C=O)CC=O + [H]", "enthalpy_of_homolysis_ev": 4.293}

CP(C)CN(C=O)CCC(=O)O:

{"bond": "C-P", "radicals_formed": "C[P]C + [CH2]N(C=O)CCC(=O)O", "enthalpy_of_homolysis_ev": 2.863}
{"bond": "C-P", "radicals_formed": "[CH3] + C[P]CN(C=O)CCC(=O)O", "enthalpy_of_homolysis_ev": 3.256}
{"bond": "C-C", "radicals_formed": "[CH2]N(C=O)CP(C)C + [CH2]C(=O)O", "enthalpy_of_homolysis_ev": 3.475}
{"bond": "C-N", "radicals_formed": "[CH2]P(C)C + O=C[N]CCC(=O)O", "enthalpy_of_homolysis_ev": 3.863}
{"bond": "C-N", "radicals_formed": "CP(C)C[N]C=O + [CH2]CC(=O)O", "enthalpy_of_homolysis_ev": 3.872}
{"bond": "C-H", "radicals_formed": "CP(C)[CH]N(C=O)CCC(=O)O + [H]", "enthalpy_of_homolysis_ev": 3.947}
{"bond": "C-N", "radicals_formed": "CP(C)C[N]CCC(=O)O + [CH]=O", "enthalpy_of_homolysis_ev": 4.035}
{"bond": "C-C", "radicals_formed": "[CH2]CN(C=O)CP(C)C + O=[C]O", "enthalpy_of_homolysis_ev": 4.077}
{"bond": "C-H", "radicals_formed": "CP(C)CN([C]=O)CCC(=O)O + [H]", "enthalpy_of_homolysis_ev": 4.109}
{"bond": "C-H", "radicals_formed": "CP(C)CN([CH]CC(=O)O)C=O + [H]", "enthalpy_of_homolysis_ev": 4.118}
{"bond": "C-H", "radicals_formed": "CP(C)CN(C=O)C[CH]C(=O)O + [H]", "enthalpy_of_homolysis_ev": 4.157}
{"bond": "C-H", "radicals_formed": "[CH2]P(C)CN(C=O)CCC(=O)O + [H]", "enthalpy_of_homolysis_ev": 4.362}
{"bond": "C-O", "radicals_formed": "CP(C)CN(C=O)CC[C]=O + [OH]", "enthalpy_of_homolysis_ev": 4.771}
{"bond": "O-H", "radicals_formed": "CP(C)CN(C=O)CCC([O])=O + [H]", "enthalpy_of_homolysis_ev": 4.777}